**Acidities of O=C(OC#Cn1cnnc1)c1cnc[nH]1 (computed, gas phase, 298.15 K, machine-learned potential, ±3 kJ/mol)**

ion formed	atom	deprotonation enthalpy (kJ/mol)
O=C(OC#Cn1cnnc1)c1cnc[n-]1	N	1349